# Calculated conformers (gas phase, atoms numbered as in the SMILES, hydrogens last, from a machine-learned potential, ±0.4 kJ/mol)

## O=C(N[C@H]1CCc2cn[nH]c2C1)[C@H]1CCC[C@@H]2CC[C@H]21

| conformer | shape | relative energy (kJ/mol) |
| --- | --- | --- |
| 1 | O1-C2-N3-C4 -4°; C2-N3-C4-C5 164°; O1-C2-C13-C14 -40° | 0.00 |
| 2 | O1-C2-N3-C4 -2°; C2-N3-C4-C5 164°; O1-C2-C13-C14 -37° | 0.08 |
| 3 | O1-C2-N3-C4 5°; C2-N3-C4-C5 81°; O1-C2-C13-C14 -41° | 2.53 |
| 4 | O1-C2-N3-C4 -5°; C2-N3-C4-C5 -62°; O1-C2-C13-C14 -41° | 6.21 |

## O=C(N[C@H]1CCc2cn[nH]c2C1)[C@@H]1CCC[C@H]2CC[C@H]21

| conformer | shape | relative energy (kJ/mol) |
| --- | --- | --- |
| 1 | O1-C2-N3-C4 -1°; C2-N3-C4-C5 162°; O1-C2-C13-C14 60° | 0.00 |
| 2 | O1-C2-N3-C4 0°; C2-N3-C4-C5 165°; O1-C2-C13-C14 -151° | 3.23 |
| 3 | O1-C2-N3-C4 8°; C2-N3-C4-C5 77°; O1-C2-C13-C14 40° | 3.96 |
| 4 | O1-C2-N3-C4 9°; C2-N3-C4-C5 79°; O1-C2-C13-C14 27° | 7.58 |